Electron affinities of radicals, calculated (gas phase, 298.15 K, ±0.02 eV):

radical,anion,electron affinity (eV)
[CH2]S(=O)(=O)C=CN(C)CS(C)(=O)=O,[CH2-]S(=O)(=O)C=CN(C)CS(C)(=O)=O,2.372
CN([CH]S(C)(=O)=O)C=CS(C)(=O)=O,CN(C=CS(C)(=O)=O)[CH-]S(C)(=O)=O,2.622
[CH2]S(=O)(=O)CN(C)C=CS(C)(=O)=O,[CH2-]S(=O)(=O)CN(C)C=CS(C)(=O)=O,2.953
COC(=O)N1CC(C2CC2)[CH]C1=O,COC(=O)N1CC(C2CC2)[CH-]C1=O,2.023
CC=Cc1cccc([S])c1,CC=Cc1cccc([S-])c1,2.396
N[N]C1CCCCO1,N[N-]C1CCCCO1,0.475